**Reaction energies, calculated (isolated molecules, 298.15 K, ±3 kJ/mol)**

reaction: type, heat of reaction (kJ/mol)
- Cc1nccc(Br)n1 + ClCl (chlorine) -> ClCc1nccc(Br)n1 + Cl (hydrogen chloride): chlorination of a saturated carbon, -103.0
- Cc1nccc(C(F)(F)F)n1 + O[N+](=O)[O-] (nitric acid) -> Cc1nc([N+](=O)[O-])cc(C(F)(F)F)n1 + O (water): nitration of the aromatic ring with nitric acid, -102.1
- Cc1nccc(S)n1 + ClCl (chlorine) -> Cc1nc(S)cc(Cl)n1 + Cl (hydrogen chloride): chlorination of the aromatic ring, -128.6
- ClCc1ccncn1 + ClCl (chlorine) -> ClCc1cc(Cl)ncn1 + Cl (hydrogen chloride): chlorination of the aromatic ring, -126.8
- ClCc1ncccn1 + C (methane) -> CCl (chloromethane) + Cc1ncccn1: exchange of groups with methane, 4.7
- Clc1ccc(-c2ncccn2)cc1 + ClCl (chlorine) -> Clc1ccc(-c2ncccn2)c(Cl)c1 + Cl (hydrogen chloride): chlorination of the aromatic ring, -97.7
- Clc1nccc(-c2ccccc2)n1 + O[N+](=O)[O-] (nitric acid) -> O=[N+]([O-])c1ccccc1-c1ccnc(Cl)n1 + O (water): nitration of the aromatic ring with nitric acid, -101.5
- Clc1ncccn1 + ClCl (chlorine) -> Clc1cnc(Cl)nc1 + Cl (hydrogen chloride): chlorination of the aromatic ring, -111.5
- FC(F)(F)Oc1ccncn1 + ClCl (chlorine) -> FC(F)(F)Oc1cc(Cl)ncn1 + Cl (hydrogen chloride): chlorination of the aromatic ring, -124.1